Calculated acidities (gas phase, 298.15 K, from a machine-learned potential, ±2 kJ/mol)

CC(C)(C)CC(O)[Si](C)(C)C

{"ion_formed": "CC(C)(C)CC([O-])[Si](C)(C)C", "atom": "O", "deprotonation_enthalpy_kj_per_mol": 1534}

N#Cc1ccc(C2CCC=CC2CCO)cc1

{"ion_formed": "N#Cc1ccc(C2CCC=CC2CC[O-])cc1", "atom": "O", "deprotonation_enthalpy_kj_per_mol": 1510}